Calculated bond lengths and angles of C=CC(=O)CCC (gas phase, atoms numbered as in the SMILES, hydrogens last)

bond	length (Å)
C1=C2	1.335
C2-C3	1.484
C3=O4	1.216
C3-C5	1.513
C5-C6	1.518
C6-C7	1.521

angle	value (degrees)
C1-C2-C3	124.6
C2-C3-O4	119.3
C2-C3-C5	119.2
O4-C3-C5	121.6
C3-C5-C6	113.1
C5-C6-C7	111.8